Reaction enthalpies from bond strengths, computed (isolated molecules, 298.15 K, bond dissociation enthalpies in kJ/mol, ±1.9 kJ/mol)

CSC(C)CCCl + N -> CSC(C)N + CCCl
Broken: C-C in CSC(C)CCCl 344.4, N-H in N 448.6
Formed: C-N in CSC(C)N 340.1, C-H in CCCl 424.7
ΔH = 793.0 - 764.8 = 28.2 kJ/mol